Electron affinities of radicals (calculated, gas phase, 298.15 K, from a machine-learned potential, ±0.03 eV)

radical: anion | electron affinity (eV)
[CH2]C(=O)NN1CCC(O)CC1=O: [CH2-]C(=O)NN1CCC(O)CC1=O | 2.288
CC(=O)NN1CCC([O])CC1=O: CC(=O)NN1CCC([O-])CC1=O | 2.793
CC(=O)NN1CCC(O)[CH]C1=O: CC(=O)NN1CCC(O)[CH-]C1=O | 2.410
[CH2]C(=O)NN1CCC(OC(C)=O)CC1=O: [CH2-]C(=O)NN1CCC(OC(C)=O)CC1=O | 2.024
CC(=O)[N]N1CCC(OC(C)=O)CC1=O: CC(=O)[N-]N1CCC(OC(C)=O)CC1=O | 2.762
[CH2]C(=O)OC1CCN(NC(C)=O)C(=O)C1: [CH2-]C(=O)OC1CCN(NC(C)=O)C(=O)C1 | 2.203
CC(=O)NN1CCC(OC(C)=O)[CH]C1=O: CC(=O)NN1CCC(OC(C)=O)[CH-]C1=O | 2.375
[CH2]C(=O)NN1CCC(S(C)(=O)=O)CC1=O: [CH2-]C(=O)NN1CCC(S(C)(=O)=O)CC1=O | 2.410
CC(=O)[N]N1CCC(S(C)(=O)=O)CC1=O: CC(=O)[N-]N1CCC(S(C)(=O)=O)CC1=O | 3.137
CC(=O)NN1CC[C](S(C)(=O)=O)CC1=O: CC(=O)NN1CC[C-](S(C)(=O)=O)CC1=O | 2.327
[CH2]S(=O)(=O)C1CCN(NC(C)=O)C(=O)C1: [CH2-]S(=O)(=O)C1CCN(NC(C)=O)C(=O)C1 | 2.749
CC(=O)NN1CCC(S(C)(=O)=O)[CH]C1=O: CC(=O)NN1CCC(S(C)(=O)=O)[CH-]C1=O | 2.460